Effects of one substituent (calculated, gas phase, 298.15 K, machine-learned potential, ±2 kJ/mol)

Bond dissociation enthalpy:

{"substituent": "tert-butyl", "molecule": "CC(C)(C)C1CC(=O)NC1=O", "product": "CC(C)(C)C1[CH]C(=O)NC1=O + [H]", "bond_dissociation_enthalpy_kj_per_mol": 394.6}
{"substituent": "2-thienyl", "molecule": "O=C1CC(c2cccs2)C(=O)N1", "product": "O=C1[CH]C(c2cccs2)C(=O)N1 + [H]", "bond_dissociation_enthalpy_kj_per_mol": 397.7}
{"substituent": "ethynyl", "molecule": "C#CC1CC(=O)NC1=O", "product": "C#CC1[CH]C(=O)NC1=O + [H]", "bond_dissociation_enthalpy_kj_per_mol": 403.3}
{"substituent": "trifluoromethyl", "molecule": "O=C1CC(C(F)(F)F)C(=O)N1", "product": "O=C1[CH]C(C(F)(F)F)C(=O)N1 + [H]", "bond_dissociation_enthalpy_kj_per_mol": 404.7}
{"substituent": "4-methylphenyl", "molecule": "Cc1ccc(C2CC(=O)NC2=O)cc1", "product": "Cc1ccc(C2[CH]C(=O)NC2=O)cc1 + [H]", "bond_dissociation_enthalpy_kj_per_mol": 396.6}
{"substituent": "H", "molecule": "O=C1CCC(=O)N1", "product": "O=C1[CH]CC(=O)N1 + [H]", "bond_dissociation_enthalpy_kj_per_mol": 397.3}
{"substituent": "methyl", "molecule": "CC1CC(=O)NC1=O", "product": "CC1[CH]C(=O)NC1=O + [H]", "bond_dissociation_enthalpy_kj_per_mol": 398.3}
{"substituent": "methylthio", "molecule": "CSC1CC(=O)NC1=O", "product": "CSC1[CH]C(=O)NC1=O + [H]", "bond_dissociation_enthalpy_kj_per_mol": 398.9}
{"substituent": "2-oxopropyl", "molecule": "CC(=O)CC1CC(=O)NC1=O", "product": "CC(=O)CC1[CH]C(=O)NC1=O + [H]", "bond_dissociation_enthalpy_kj_per_mol": 400.5}
{"substituent": "mercapto", "molecule": "O=C1CC(S)C(=O)N1", "product": "O=C1[CH]C(S)C(=O)N1 + [H]", "bond_dissociation_enthalpy_kj_per_mol": 399.9}
{"substituent": "carbamoyl", "molecule": "NC(=O)C1CC(=O)NC1=O", "product": "NC(=O)C1[CH]C(=O)NC1=O + [H]", "bond_dissociation_enthalpy_kj_per_mol": 403.1}
{"substituent": "silyl", "molecule": "O=C1CC([SiH3])C(=O)N1", "product": "O=C1[CH]C([SiH3])C(=O)N1 + [H]", "bond_dissociation_enthalpy_kj_per_mol": 387.8}
{"substituent": "acetyl", "molecule": "CC(=O)C1CC(=O)NC1=O", "product": "CC(=O)C1[CH]C(=O)NC1=O + [H]", "bond_dissociation_enthalpy_kj_per_mol": 405.4}
{"substituent": "cyano", "molecule": "N#CC1CC(=O)NC1=O", "product": "N#CC1[CH]C(=O)NC1=O + [H]", "bond_dissociation_enthalpy_kj_per_mol": 406.2}
{"substituent": "acetoxy", "molecule": "CC(=O)OC1CC(=O)NC1=O", "product": "CC(=O)OC1[CH]C(=O)NC1=O + [H]", "bond_dissociation_enthalpy_kj_per_mol": 405.2}
{"substituent": "bromo", "molecule": "O=C1CC(Br)C(=O)N1", "product": "O=C1[CH]C(Br)C(=O)N1 + [H]", "bond_dissociation_enthalpy_kj_per_mol": 395.6}
{"substituent": "ethyl", "molecule": "CCC1CC(=O)NC1=O", "product": "CCC1[CH]C(=O)NC1=O + [H]", "bond_dissociation_enthalpy_kj_per_mol": 397.5}
{"substituent": "vinyl", "molecule": "C=CC1CC(=O)NC1=O", "product": "C=CC1[CH]C(=O)NC1=O + [H]", "bond_dissociation_enthalpy_kj_per_mol": 399.1}
{"substituent": "4-chlorophenyl", "molecule": "O=C1CC(c2ccc(Cl)cc2)C(=O)N1", "product": "O=C1[CH]C(c2ccc(Cl)cc2)C(=O)N1 + [H]", "bond_dissociation_enthalpy_kj_per_mol": 396.7}
{"substituent": "cyanomethyl", "molecule": "N#CCC1CC(=O)NC1=O", "product": "N#CCC1[CH]C(=O)NC1=O + [H]", "bond_dissociation_enthalpy_kj_per_mol": 401.1}

{"substituent": "difluoromethyl", "molecule": "Nc1ccc(C(Br)CC(F)F)cc1", "product": "Nc1ccc([CH]Br)cc1 + [CH2]C(F)F", "bond_dissociation_enthalpy_kj_per_mol": 333.0}
{"substituent": "hydroxy", "molecule": "Nc1ccc(C(Br)CO)cc1", "product": "Nc1ccc([CH]Br)cc1 + [CH2]O", "bond_dissociation_enthalpy_kj_per_mol": 319.1}
{"substituent": "isopropyl", "molecule": "CC(C)CC(Br)c1ccc(N)cc1", "product": "[CH2]C(C)C + Nc1ccc([CH]Br)cc1", "bond_dissociation_enthalpy_kj_per_mol": 326.6}
{"substituent": "methoxy", "molecule": "COCC(Br)c1ccc(N)cc1", "product": "[CH2]OC + Nc1ccc([CH]Br)cc1", "bond_dissociation_enthalpy_kj_per_mol": 308.8}
{"substituent": "carboxymethyl", "molecule": "Nc1ccc(C(Br)CCC(=O)O)cc1", "product": "Nc1ccc([CH]Br)cc1 + [CH2]CC(=O)O", "bond_dissociation_enthalpy_kj_per_mol": 328.9}
{"substituent": "bromo", "molecule": "Nc1ccc(C(Br)CBr)cc1", "product": "Nc1ccc([CH]Br)cc1 + [CH2]Br", "bond_dissociation_enthalpy_kj_per_mol": 324.2}
{"substituent": "dihydroxyboryl", "molecule": "Nc1ccc(C(Br)CB(O)O)cc1", "product": "Nc1ccc([CH]Br)cc1 + [CH2]B(O)O", "bond_dissociation_enthalpy_kj_per_mol": 310.6}
{"substituent": "H", "molecule": "CC(Br)c1ccc(N)cc1", "product": "[CH3] + Nc1ccc([CH]Br)cc1", "bond_dissociation_enthalpy_kj_per_mol": 325.5}

Deprotonation enthalpy:

{"substituent": "cyano", "molecule": "CS(=O)(=O)CC(=O)Nc1cccc(C#N)c1", "product": "CS(=O)(=O)CC(=O)[N-]c1cccc(C#N)c1", "deprotonation_enthalpy_kj_per_mol": 1371.1}
{"substituent": "acetyl", "molecule": "CC(=O)c1cccc(NC(=O)CS(C)(=O)=O)c1", "product": "CC(=O)c1cccc([N-]C(=O)CS(C)(=O)=O)c1", "deprotonation_enthalpy_kj_per_mol": 1389.3}
{"substituent": "isopropyl", "molecule": "CC(C)c1cccc(NC(=O)CS(C)(=O)=O)c1", "product": "CC(C)c1cccc([N-]C(=O)CS(C)(=O)=O)c1", "deprotonation_enthalpy_kj_per_mol": 1411.1}
{"substituent": "cyclopropyl", "molecule": "CS(=O)(=O)CC(=O)Nc1cccc(C2CC2)c1", "product": "CS(=O)(=O)CC(=O)[N-]c1cccc(C2CC2)c1", "deprotonation_enthalpy_kj_per_mol": 1415.7}
{"substituent": "dimethylamino", "molecule": "CN(C)c1cccc(NC(=O)CS(C)(=O)=O)c1", "product": "CN(C)c1cccc([N-]C(=O)CS(C)(=O)=O)c1", "deprotonation_enthalpy_kj_per_mol": 1416.7}
{"substituent": "vinyl", "molecule": "C=Cc1cccc(NC(=O)CS(C)(=O)=O)c1", "product": "C=Cc1cccc([N-]C(=O)CS(C)(=O)=O)c1", "deprotonation_enthalpy_kj_per_mol": 1406.0}
{"substituent": "H", "molecule": "CS(=O)(=O)CC(=O)Nc1ccccc1", "product": "CS(=O)(=O)CC(=O)[N-]c1ccccc1", "deprotonation_enthalpy_kj_per_mol": 1411.0}
{"substituent": "acetamido", "molecule": "CC(=O)Nc1cccc(NC(=O)CS(C)(=O)=O)c1", "product": "CC(=O)Nc1cccc([N-]C(=O)CS(C)(=O)=O)c1", "deprotonation_enthalpy_kj_per_mol": 1393.7}
{"substituent": "methylthio", "molecule": "CSc1cccc(NC(=O)CS(C)(=O)=O)c1", "product": "CSc1cccc([N-]C(=O)CS(C)(=O)=O)c1", "deprotonation_enthalpy_kj_per_mol": 1405.1}
{"substituent": "ethyl", "molecule": "CCc1cccc(NC(=O)CS(C)(=O)=O)c1", "product": "CCc1cccc([N-]C(=O)CS(C)(=O)=O)c1", "deprotonation_enthalpy_kj_per_mol": 1412.3}
{"substituent": "carbamoyl", "molecule": "CS(=O)(=O)CC(=O)Nc1cccc(C(N)=O)c1", "product": "CS(=O)(=O)CC(=O)[N-]c1cccc(C(N)=O)c1", "deprotonation_enthalpy_kj_per_mol": 1384.7}
{"substituent": "methoxy", "molecule": "COc1cccc(NC(=O)CS(C)(=O)=O)c1", "product": "COc1cccc([N-]C(=O)CS(C)(=O)=O)c1", "deprotonation_enthalpy_kj_per_mol": 1408.9}
{"substituent": "methyl", "molecule": "Cc1cccc(NC(=O)CS(C)(=O)=O)c1", "product": "Cc1cccc([N-]C(=O)CS(C)(=O)=O)c1", "deprotonation_enthalpy_kj_per_mol": 1413.5}
{"substituent": "acetoxy", "molecule": "CC(=O)Oc1cccc(NC(=O)CS(C)(=O)=O)c1", "product": "CC(=O)Oc1cccc([N-]C(=O)CS(C)(=O)=O)c1", "deprotonation_enthalpy_kj_per_mol": 1396.9}
{"substituent": "fluoro", "molecule": "CS(=O)(=O)CC(=O)Nc1cccc(F)c1", "product": "CS(=O)(=O)CC(=O)[N-]c1cccc(F)c1", "deprotonation_enthalpy_kj_per_mol": 1395.2}
{"substituent": "nitro", "molecule": "CS(=O)(=O)CC(=O)Nc1cccc([N+](=O)[O-])c1", "product": "CS(=O)(=O)CC(=O)[N-]c1cccc([N+](=O)[O-])c1", "deprotonation_enthalpy_kj_per_mol": 1369.1}
{"substituent": "mercapto", "molecule": "CS(=O)(=O)CC(=O)Nc1cccc(S)c1", "product": "CS(=O)(=O)CC(=O)[N-]c1cccc(S)c1", "deprotonation_enthalpy_kj_per_mol": 1397.0}
{"substituent": "methoxycarbonyl", "molecule": "COC(=O)c1cccc(NC(=O)CS(C)(=O)=O)c1", "product": "COC(=O)c1cccc([N-]C(=O)CS(C)(=O)=O)c1", "deprotonation_enthalpy_kj_per_mol": 1394.2}
{"substituent": "hydroxymethyl", "molecule": "CS(=O)(=O)CC(=O)Nc1cccc(CO)c1", "product": "CS(=O)(=O)CC(=O)[N-]c1cccc(CO)c1", "deprotonation_enthalpy_kj_per_mol": 1398.4}
{"substituent": "bromo", "molecule": "CS(=O)(=O)CC(=O)Nc1cccc(Br)c1", "product": "CS(=O)(=O)CC(=O)[N-]c1cccc(Br)c1", "deprotonation_enthalpy_kj_per_mol": 1389.3}